Interaction energies, computed (isolated molecules, molecules kept rigid in the shapes that they have in contact, zero with the same shapes far apart, machine-learned potential, ±0.4 kJ/mol):

**C=CC#[N+][O-] and CO, N···O**

{"distance_angstrom": 2.54, "energy_kj_per_mol": -12}
{"distance_angstrom": 2.74, "energy_kj_per_mol": -24}
{"distance_angstrom": 2.94, "energy_kj_per_mol": -26}
{"distance_angstrom": 3.14, "energy_kj_per_mol": -25}
{"distance_angstrom": 3.34, "energy_kj_per_mol": -22}
{"distance_angstrom": 3.64, "energy_kj_per_mol": -18}
{"distance_angstrom": 3.94, "energy_kj_per_mol": -14}
{"distance_angstrom": 4.44, "energy_kj_per_mol": -9}
{"distance_angstrom": 4.94, "energy_kj_per_mol": -6}
{"distance_angstrom": 5.94, "energy_kj_per_mol": -3}
{"distance_angstrom": 6.94, "energy_kj_per_mol": -2}
{"distance_angstrom": 8.94, "energy_kj_per_mol": -1}

**C[SiH2]P(C)C and CBr, P···Br**

{"distance_angstrom": 3.56, "energy_kj_per_mol": -10}
{"distance_angstrom": 3.76, "energy_kj_per_mol": -14}
{"distance_angstrom": 3.96, "energy_kj_per_mol": -15}
{"distance_angstrom": 4.16, "energy_kj_per_mol": -15}
{"distance_angstrom": 4.36, "energy_kj_per_mol": -13}
{"distance_angstrom": 4.66, "energy_kj_per_mol": -10}
{"distance_angstrom": 4.96, "energy_kj_per_mol": -8}
{"distance_angstrom": 5.46, "energy_kj_per_mol": -5}
{"distance_angstrom": 5.96, "energy_kj_per_mol": -3}
{"distance_angstrom": 6.96, "energy_kj_per_mol": -1}
{"distance_angstrom": 7.96, "energy_kj_per_mol": -1}
{"distance_angstrom": 9.96, "energy_kj_per_mol": 0}

**N[C@@H](F)C(=O)O and c1ccncc1, H···N**

{"distance_angstrom": 1.71, "energy_kj_per_mol": -19}
{"distance_angstrom": 1.91, "energy_kj_per_mol": -34}
{"distance_angstrom": 2.11, "energy_kj_per_mol": -37}
{"distance_angstrom": 2.31, "energy_kj_per_mol": -35}
{"distance_angstrom": 2.51, "energy_kj_per_mol": -31}
{"distance_angstrom": 2.81, "energy_kj_per_mol": -25}
{"distance_angstrom": 3.11, "energy_kj_per_mol": -19}
{"distance_angstrom": 3.61, "energy_kj_per_mol": -12}
{"distance_angstrom": 4.11, "energy_kj_per_mol": -8}
{"distance_angstrom": 5.11, "energy_kj_per_mol": -4}
{"distance_angstrom": 6.11, "energy_kj_per_mol": -2}
{"distance_angstrom": 8.11, "energy_kj_per_mol": -1}

**BrBr and BrBr, Br···Br**

{"distance_angstrom": 2.95, "energy_kj_per_mol": -4}
{"distance_angstrom": 3.15, "energy_kj_per_mol": -9}
{"distance_angstrom": 3.35, "energy_kj_per_mol": -10}
{"distance_angstrom": 3.55, "energy_kj_per_mol": -9}
{"distance_angstrom": 3.75, "energy_kj_per_mol": -8}
{"distance_angstrom": 4.05, "energy_kj_per_mol": -6}
{"distance_angstrom": 4.35, "energy_kj_per_mol": -4}
{"distance_angstrom": 4.85, "energy_kj_per_mol": -2}
{"distance_angstrom": 5.35, "energy_kj_per_mol": -1}
{"distance_angstrom": 6.35, "energy_kj_per_mol": 0}
{"distance_angstrom": 7.35, "energy_kj_per_mol": 0}
{"distance_angstrom": 9.35, "energy_kj_per_mol": 0}

**CC#CS and CSC, C···S**

{"distance_angstrom": 3.47, "energy_kj_per_mol": -9}
{"distance_angstrom": 3.67, "energy_kj_per_mol": -15}
{"distance_angstrom": 3.87, "energy_kj_per_mol": -16}
{"distance_angstrom": 4.07, "energy_kj_per_mol": -16}
{"distance_angstrom": 4.27, "energy_kj_per_mol": -14}
{"distance_angstrom": 4.57, "energy_kj_per_mol": -11}
{"distance_angstrom": 4.87, "energy_kj_per_mol": -8}
{"distance_angstrom": 5.37, "energy_kj_per_mol": -5}
{"distance_angstrom": 5.87, "energy_kj_per_mol": -3}
{"distance_angstrom": 6.87, "energy_kj_per_mol": -1}
{"distance_angstrom": 7.87, "energy_kj_per_mol": -1}
{"distance_angstrom": 9.87, "energy_kj_per_mol": 0}

**CN(C)CCO and C#C, O···C**

{"distance_angstrom": 2.76, "energy_kj_per_mol": -7}
{"distance_angstrom": 2.96, "energy_kj_per_mol": -16}
{"distance_angstrom": 3.16, "energy_kj_per_mol": -18}
{"distance_angstrom": 3.36, "energy_kj_per_mol": -17}
{"distance_angstrom": 3.56, "energy_kj_per_mol": -15}
{"distance_angstrom": 3.86, "energy_kj_per_mol": -12}
{"distance_angstrom": 4.16, "energy_kj_per_mol": -9}
{"distance_angstrom": 4.66, "energy_kj_per_mol": -5}
{"distance_angstrom": 5.16, "energy_kj_per_mol": -3}
{"distance_angstrom": 6.16, "energy_kj_per_mol": -1}
{"distance_angstrom": 7.16, "energy_kj_per_mol": -1}
{"distance_angstrom": 9.16, "energy_kj_per_mol": 0}